Isomers (computed, gas phase, 298.15 K):

C14H15N5O4S (±0.3 kcal/mol)

| isomer | enthalpy above the lowest of these (kcal/mol) |
| --- | --- |
| C#C[C@H]1[C@H]2CCCN[C@@H]2O[C@H]1S(=O)(=O)Nc1cc2nonc2cn1 | 4.9 |
| C#C[C@H]1[C@H]2CCCN[C@@H]2O[C@@H]1S(=O)(=O)Nc1cc2nonc2cn1 | 1.3 |
| C#C[C@H]1[C@@H]2CCCN[C@H]2O[C@@H]1S(=O)(=O)Nc1cc2nonc2cn1 | 1.0 |
| C#C[C@H]1[C@H]2CCCN[C@H]2O[C@@H]1S(=O)(=O)Nc1cc2nonc2cn1 | 0.0 |

C5H9NOS (±0.4 kcal/mol)

| isomer | enthalpy above the lowest of these (kcal/mol) |
| --- | --- |
| OCC/N=C/C=C\S | 25.0 |
| NC/C=C/C(=O)CS | 16.7 |
| C1O[C@H]2CNC[C@H]2S1 | 14.8 |
| NC(=O)[C@H]1CC[C@@H]1S | 0.0 |

C10H12S2 (±0.5 kcal/mol)

| isomer | enthalpy above the lowest of these (kcal/mol) |
| --- | --- |
| CS[C@H]1C[C@@H]1/C=C/c1cccs1 | 32.1 |
| S=C(Cc1cccs1)C1CCC1 | 30.0 |
| S=C(CC1CCC1)c1cccs1 | 26.1 |
| C=C(SC)c1cccc(CS)c1 | 9.1 |
| CSCC(=S)Cc1ccccc1 | 8.3 |
| CSC(=S)CCc1ccccc1 | 0.0 |

C9H7F3O3 (±0.7 kcal/mol)

| isomer | enthalpy above the lowest of these (kcal/mol) |
| --- | --- |
| FC(F)(F)c1ccc([C@H]2OCOO2)cc1 | 77.5 |
| FC(F)(F)O[C@H]1O[C@@H]1Oc1ccccc1 | 41.1 |
| O=C(/C=C\[C@H](O)C(F)(F)F)c1ccco1 | 37.7 |
| O=C(O)c1cccc(OCC(F)(F)F)c1 | 0.0 |

C8H14O3 (±0.5 kcal/mol)

| isomer | enthalpy above the lowest of these (kcal/mol) |
| --- | --- |
| CC(C)[C@H](C[C@H]1CO1)C(=O)O | 29.2 |
| C=C(C)[C@H](CCOC)C(=O)O | 28.0 |
| COC(=O)CCCCC(C)=O | 10.1 |
| CC[C@H](CCC(C)=O)C(=O)O | 0.0 |

C9H8N2OS2 (±0.6 kcal/mol)

| isomer | enthalpy above the lowest of these (kcal/mol) |
| --- | --- |
| Sc1ccccc1COc1csnn1 | 10.3 |
| C[S@](=O)c1nccc(-c2cccs2)n1 | 4.7 |
| C[S@](=O)c1ccnc(-c2cccs2)n1 | 0.0 |

C8H11FO2 (±0.2 kcal/mol)

| isomer | enthalpy above the lowest of these (kcal/mol) |
| --- | --- |
| C=C/C=C(/COC)C(=O)CF | 0.3 |
| C=C/C=C(\COC)C(=O)CF | 0.0 |

C7H9F2N3O2 (±0.6 kcal/mol)

| isomer | enthalpy above the lowest of these (kcal/mol) |
| --- | --- |
| ON[C@]1(Cc2cnoc2)N[C@H]1C(F)F | 96.6 |
| CC(=O)[C@H](Oc1cnn(C)n1)C(F)F | 36.8 |
| Nc1c(O)ccc(N(O)C(F)F)c1N | 31.3 |
| CC(C)C(=O)n1nc(C(F)F)nc1O | 0.0 |